Calculated enthalpies of isomers (isolated molecules, 298.15 K)

**C20H24N2S (±4 kJ/mol)**

| isomer | ΔH relative to the lowest isomer listed (kJ/mol) |
| --- | --- |
| c1ccc2cc(/N=N/[C@H]3CCCC[C@@H]4CSCC[C@@H]43)ccc2c1 | 121.3 |
| c1cnc(CS[C@H]2CCc3cc4c(cc3C2)CCCCC4)nc1 | 0.0 |

**C5H7F3O2 (±1.9 kJ/mol)**

| isomer | ΔH relative to the lowest isomer listed (kJ/mol) |
| --- | --- |
| CCC(=O)COC(F)(F)F | 21.8 |
| CC(=O)C[C@H](O)C(F)(F)F | 0.0 |
| O=C(CCO)CC(F)(F)F | 18.3 |

**C8H9NS (±1.9 kJ/mol)**

| isomer | ΔH relative to the lowest isomer listed (kJ/mol) |
| --- | --- |
| C=Cc1cccc(SC)n1 | 0.0 |
| Sc1cccc(C2CC2)n1 | 22.7 |
| C=Cc1ccc(SC)cn1 | 17.9 |
| Sc1ccc(C2CC2)nc1 | 38.0 |
| Sc1ccc(C2CC2)cn1 | 38.7 |
| C=Cc1ccc(SC)nc1 | 8.5 |

**C14H11ClO2 (±1.1 kJ/mol)**

| isomer | ΔH relative to the lowest isomer listed (kJ/mol) |
| --- | --- |
| Clc1ccc([C@H]2O[C@@H]2Oc2ccccc2)cc1 | 0.0 |
| Clc1ccc([C@H]2O[C@H]2Oc2ccccc2)cc1 | 1.9 |

**CH4N2O2 (±1 kJ/mol)**

| isomer | ΔH relative to the lowest isomer listed (kJ/mol) |
| --- | --- |
| NC(=O)NO | 0.0 |
| NC[N+](=O)[O-] | 186.9 |
| NCON=O | 180.1 |

**C6H12OS (±0.8 kJ/mol)**

| isomer | ΔH relative to the lowest isomer listed (kJ/mol) |
| --- | --- |
| CC(C)/C=C(\O)CS | 0.0 |
| CC(C)/C=C(/O)CS | 8.2 |

**C5H8O2 (±1.4 kJ/mol)**

| isomer | ΔH relative to the lowest isomer listed (kJ/mol) |
| --- | --- |
| O=CC/C=C/CO | 0.0 |
| C=C(CO)[C@H]1CO1 | 84.2 |

**C10H11BO3 (±1 kJ/mol)**

| isomer | ΔH relative to the lowest isomer listed (kJ/mol) |
| --- | --- |
| OB(O)/C=C/C=C/C=C\c1ccco1 | 7.5 |
| OB(O)/C=C/C=C/C=C/c1ccco1 | 0.0 |
| OB(O)/C=C/C=C\C=C\c1ccco1 | 6.7 |
| OB(O)/C=C/C=C\C=C/c1ccco1 | 15.6 |